Geometry, computed (gas phase, Å, at the energy minimum)

33
C13H19N
C -0.881 2.073 1.380
C 2.387 -3.088 -0.300
H 1.568 1.065 1.975
C -1.392 2.457 -1.723
C -0.515 0.117 -1.813
C 1.455 -3.305 0.710
H 0.270 -2.413 2.259
H -0.249 2.840 1.807
C 2.852 -1.799 -0.540
H -3.210 0.491 -1.510
H 1.091 -4.304 0.906
H -1.228 -0.083 1.460
H -3.180 1.290 0.053
H 3.577 -1.623 -1.322
H -1.957 2.303 -2.642
H 0.456 0.502 -2.118
H -0.410 2.853 -1.976
C 0.878 0.221 2.002
C 0.993 -2.238 1.472
H -1.945 2.260 1.446
H 0.723 -0.055 3.047
H -0.350 -0.802 -1.248
C -0.436 0.656 1.399
C -1.244 1.148 -0.959
H -1.916 3.198 -1.119
C 1.450 -0.940 1.236
C -2.629 0.610 -0.596
H -2.574 -0.367 -0.117
H -1.098 -0.123 -2.703
H 2.750 -3.916 -0.891
H 2.732 0.270 0.024
N -0.350 1.436 0.179
C 2.383 -0.734 0.222
SMILES: CC(C)(C)[N@@]1C[C@@H]1Cc1ccccc1

21
C6H13NS
H 0.929 1.509 -2.040
H -0.792 2.359 -0.446
H -1.147 -0.458 1.887
H -1.671 -1.185 -0.409
C -0.808 -1.636 0.064
C 0.813 0.510 -1.623
C 0.379 0.585 -0.165
H 2.388 0.760 0.594
H -1.281 1.442 0.969
H -0.032 -1.897 2.132
N 0.346 -0.809 0.318
H 1.761 -0.019 -1.704
H 1.144 1.313 1.720
H -1.731 0.891 -0.654
H 1.577 2.315 0.330
H 0.071 -0.027 -2.216
S -0.390 -3.264 -0.545
C 1.440 1.288 0.671
C -0.487 -1.196 1.447
C -0.940 1.350 -0.062
H -1.571 -3.831 -0.267
SMILES: CC(C)(C)[N@@]1C[C@@H]1S

32
C12H18N2
H 2.832 -2.612 0.815
H 3.767 -1.571 1.896
H -0.919 -0.456 1.430
H 1.072 -2.596 2.617
H -3.907 2.206 -1.098
H 3.487 -1.085 0.213
H -0.156 -2.330 -0.907
H -2.616 2.626 -4.428
H 2.435 1.090 0.866
C -2.957 1.731 -1.309
C -0.524 -0.585 0.428
C -1.100 1.342 -2.779
C -2.359 0.919 -0.353
C 2.042 0.612 1.762
C -1.132 0.306 -0.593
C 1.763 -0.860 1.487
C 3.045 -1.575 1.079
H 1.126 1.129 2.051
H -2.858 0.763 0.595
C -0.065 -1.971 0.110
H 2.766 0.721 2.569
H -0.177 -2.719 0.884
N 0.889 -0.893 0.299
C 1.197 -1.521 2.744
H -0.598 1.517 -3.723
C -0.510 0.533 -1.820
N -2.898 2.817 -3.481
C -2.335 1.949 -2.538
H 0.453 0.078 -2.008
H 1.895 -1.369 3.566
H -3.900 2.895 -3.415
H 0.242 -1.090 3.044
SMILES: CC(C)(C)[N@@]1C[C@@H]1c1ccc(N)cc1

29
C9H19N
H -4.002 -0.385 -1.312
H -0.200 -0.515 -1.352
C -0.292 -1.627 0.528
H 2.597 1.989 0.371
H -3.073 1.936 -0.750
H 0.441 -2.336 0.164
H -2.470 -0.055 0.636
H -1.010 -2.026 1.232
H 1.880 -0.365 -1.469
H 3.335 -0.211 -0.499
C 2.309 -0.578 -0.491
C 1.572 1.623 0.408
N 0.127 -0.252 0.785
H 2.151 -1.294 2.161
C -2.089 0.038 -0.384
H 3.257 0.072 1.966
H -1.449 2.080 -0.067
H -1.662 1.645 -1.767
C -0.692 -0.524 -0.383
H 1.044 2.132 1.214
H 1.697 0.297 2.781
C 1.548 0.117 0.639
C 2.207 -0.221 1.970
C -2.979 -0.762 -1.327
H -3.000 -1.816 -1.049
H -2.614 -0.692 -2.353
H 2.352 -1.658 -0.354
C -2.068 1.514 -0.761
H 1.084 1.873 -0.535
SMILES: CC(C)[C@@H]1C[N@@]1C(C)(C)C

29
C9H19N
H 1.562 0.883 -2.964
C 1.052 1.703 -2.460
H -1.888 -0.118 -0.182
H 0.226 -3.089 0.736
H -1.131 2.016 0.213
C -0.090 -2.472 1.578
N 0.901 -0.498 0.699
H -0.489 0.477 -1.646
H -1.018 0.820 2.016
C 1.556 -0.921 -0.524
H -1.796 -0.609 2.704
C 1.191 0.508 -0.319
H 0.410 2.206 -3.183
C -0.495 2.355 -0.604
H 0.221 3.069 -0.194
H 2.576 -1.268 -0.425
H -0.974 -2.927 2.023
H -0.105 -0.241 3.090
H -1.120 2.883 -1.323
H 0.712 -2.459 2.315
H 1.807 2.419 -2.130
C 0.238 1.197 -1.271
C -0.860 -0.219 2.306
H -1.184 -1.602 -0.848
C -0.396 -1.050 1.115
C -1.511 -1.107 0.067
H 0.962 -1.447 -1.267
H 1.983 1.177 0.009
H -2.342 -1.686 0.471
SMILES: CC(C)[C@@H]1C[N@]1C(C)(C)C

26
C8H17N
H 0.398 2.437 -0.463
C 0.140 0.247 -0.758
H -3.059 0.791 2.437
C -1.325 -1.226 1.656
H 1.333 -0.620 -3.086
H -2.212 2.120 1.638
H -2.225 0.078 0.211
H -1.316 1.905 -0.836
H -1.409 1.212 2.923
C 1.588 -0.077 -1.007
H 2.974 -0.130 -2.671
H -0.633 -1.165 2.496
H -0.571 -0.399 -1.272
H 1.677 -1.577 0.550
C -2.089 1.129 2.075
C 1.920 0.078 -2.486
C -1.525 0.154 1.058
H -2.271 -1.632 2.014
C -0.323 1.631 -0.498
C 1.908 -1.481 -0.510
H 2.962 -1.717 -0.657
H 1.321 -2.221 -1.058
N -0.235 0.655 0.588
H -0.910 -1.915 0.921
H 2.177 0.640 -0.430
H 1.704 1.087 -2.836
SMILES: CC(C)[C@@H]1C[N@@]1C(C)C